# Isomers, calculated (gas phase, 298.15 K)

## C7H10F3NO2 (±0.2 kcal/mol)

isomer	relative enthalpy (kcal/mol)
CC(=O)O/C=C/N(C)CC(F)(F)F	0.0
CC(=O)O/C=C\N(C)CC(F)(F)F	1.0

## C5H6N2O3 (±0.5 kcal/mol)

isomer	relative enthalpy (kcal/mol)
N#CCC(=O)NCC(=O)O	0.0
N#CCNC(=O)CC(=O)O	2.1
N#CCC(=O)OCC(N)=O	7.0
N#CCOC(=O)CC(N)=O	8.9
N#C/C=N\OC(=O)CCO	66.1
CO/C=N/OC(=O)CC#N	66.9
COCC(=O)O/N=C\C#N	80.9
CC(=O)[C@H](C#N)C[N+](=O)[O-]	85.8
CC(=O)C[C@H](C#N)[N+](=O)[O-]	88.5
C=C/C=N/C(=O)C[N+](=O)[O-]	101.6
C#CCC(=O)NC[N+](=O)[O-]	107.5
C#CCNC(=O)C[N+](=O)[O-]	113.7

## C9H7BrFN (±0.2 kcal/mol)

isomer	relative enthalpy (kcal/mol)
Fc1ccc(/N=C/C=C\Br)cc1	0.0
Fc1ccc(/N=C\C=C\Br)cc1	3.0
Fc1ccc(/N=C\C=C/Br)cc1	3.1